Geometry of N#Cc1ccc(/C=C\C=C\C=O)cc1, C12H9NO, computed (isolated molecules, Å, at the energy minimum):

23
C12H9NO
C 0.25 0.46 3.07
C 0.33 -1.22 -1.85
H 1.30 -2.52 -0.55
H -0.74 -0.41 -4.23
H -1.42 2.31 -2.86
C -1.39 1.61 -3.71
C 1.45 -0.19 2.78
C 0.74 -1.60 -0.63
N -0.02 1.71 5.33
H -0.40 0.79 -1.43
H -1.49 -0.29 0.27
C 0.10 1.15 4.32
C -0.32 0.03 -2.19
C -0.79 0.31 -3.42
C 1.59 -0.86 1.57
C 0.55 -0.88 0.64
H 0.53 -1.89 -2.68
H 2.51 -1.37 1.35
H 2.26 -0.18 3.50
O -1.83 1.93 -4.79
H -1.74 0.91 2.41
C -0.81 0.43 2.16
C -0.65 -0.24 0.96

Rotational constants (GHz): 1.419, 0.273, 0.236